## Calculated deprotonation enthalpies (isolated molecules, 298.15 K, ±0.02 eV)

### O=C(OCF)OC[N+](=O)[O-]

ion formed: atom, deprotonation enthalpy (eV)
- O=C(O[CH-][N+](=O)[O-])OCF: C, 15.125

### OC1CCCCCCN1

- [O-]C1CCCCCCN1: O, 16.080
- OC1CCCCCC[N-]1: N, 16.418

### CC(=O)NCNC(=O)NCc1ccccc1

- CC(=O)[N-]CNC(=O)NCc1ccccc1: N, 15.065
- CC(=O)NCNC(=O)[N-]Cc1ccccc1: N, 15.116
- CC(=O)NC[N-]C(=O)NCc1ccccc1: N, 15.145
- [CH2-]C(=O)NCNC(=O)NCc1ccccc1: C, 15.797

### C1=CN(c2ccccc2)C=CN1

- C1=CN(c2ccccc2)C=C[N-]1: N, 15.316

### CC(=O)OCN(C)C=CCC#N

- CC(=O)OCN(C)C=C[CH-]C#N: C, 15.566
- [CH2-]C(=O)OCN(C)C=CCC#N: C, 15.653

### COc1ccc(CC(=N)O)cc1

- COc1ccc(CC(=N)[O-])cc1: O, 15.059

### CCOc1cc(C(N)=O)nc(S)c1C(Br)Oc1ccn[nH]1

- CCOc1cc(C(N)=O)nc([S-])c1C(Br)Oc1ccn[nH]1: S, 13.968
- CCOc1cc(C(N)=O)nc(S)c1C(Br)Oc1ccn[n-]1: N, 14.589
- CCOc1cc(C([NH-])=O)nc(S)c1C(Br)Oc1ccn[nH]1: N, 15.324

### CC(=O)Oc1cc(C2CC2)on1

- [CH2-]C(=O)Oc1cc(C2CC2)on1: C, 15.496

### N#CCCC(N)c1ccc(F)cc1

- N#C[CH-]CC(N)c1ccc(F)cc1: C, 15.841
- N#CCCC([NH-])c1ccc(F)cc1: N, 16.220

### CN(C)COC(=O)C(N)CO

- CN(C)COC(=O)C(N)C[O-]: O, 15.708
- CN(C)COC(=O)[C-](N)CO: C, 15.844
- CN(C)COC(=O)C([NH-])CO: N, 16.189